# Conformers, computed (gas phase, atoms numbered as in the SMILES, hydrogens last, machine-learned potential, ±0.4 kJ/mol)

## C=C/C(O)=C/C(=O)C[N+](=O)[O-]

conformer	shape	relative energy (kJ/mol)
1	C1-C2-C3-O4 1°; C2-C3-O4-H15 -180°; C3-C5-C6-O7 0°; C5-C6-C8-N9 2°; C6-C8-N9-O10 -89°; hydrogen bond O4-H···O7 1.67 Å	0.0
2	C1-C2-C3-O4 176°; C2-C3-O4-H15 180°; C3-C5-C6-O7 0°; C5-C6-C8-N9 3°; C6-C8-N9-O10 -88°; hydrogen bond O4-H···O7 1.64 Å	7.8

## C#CCC[C@H](O)C(=O)O

conformer	shape	relative energy (kJ/mol)
1	C2-C3-C4-C5 -64°; C3-C4-C5-O6 -58°; C4-C5-O6-H16 -122°; C4-C5-C7-O8 119°; C5-C7-O9-H17 -180°; hydrogen bond O6-H···O8 2.06 Å	0.0
2	C2-C3-C4-C5 -179°; C3-C4-C5-O6 63°; C4-C5-O6-H16 -128°; C4-C5-C7-O8 123°; C5-C7-O9-H17 -179°; hydrogen bond O6-H···O8 2.07 Å	2.3
3	C2-C3-C4-C5 70°; C3-C4-C5-O6 55°; C4-C5-O6-H16 -129°; C4-C5-C7-O8 125°; C5-C7-O9-H17 180°; hydrogen bond O6-H···O8 2.05 Å	2.9
4	C2-C3-C4-C5 60°; C3-C4-C5-O6 -162°; C4-C5-O6-H16 -122°; C4-C5-C7-O8 116°; C5-C7-O9-H17 -179°; hydrogen bond O6-H···O8 2.05 Å	6.8
5	C2-C3-C4-C5 175°; C3-C4-C5-O6 -163°; C4-C5-O6-H16 -116°; C4-C5-C7-O8 112°; C5-C7-O9-H17 179°; hydrogen bond O6-H···O8 2.05 Å	9.1